Computed positions (Å) and forces (kcal/mol/Å, ±0.2), distorted molecules. Atoms in the order of the SMILES, hydrogens last

OC[C@@H](Cl)C1CC1

Energy above the relaxed shape: 21.1 kcal/mol

Positions:
O1 -2.550 -0.570 -1.506
C2 -1.286 0.102 -1.275
C3 -0.423 -0.531 -0.189
Cl4 -0.160 -2.287 -0.598
C5 0.874 0.101 0.135
C6 0.862 1.270 0.995
C7 1.594 -0.047 1.397
H8 -2.342 -1.513 -1.600
H9 -0.632 0.024 -2.123
H10 -1.355 1.106 -1.143
H11 -1.043 -0.561 0.737
H12 1.495 0.131 -0.736
H13 -0.019 1.558 1.503
H14 1.523 2.090 0.734
H15 2.573 -0.121 1.348
H16 0.998 -0.683 2.202

Forces:
O1 29.1 17.0 11.9
C2 21.8 -87.6 -21.4
C3 -41.6 -19.8 44.9
Cl4 -1.7 6.3 -1.6
C5 -12.1 -10.6 -55.7
C6 49.7 11.9 12.7
C7 -157.9 -15.8 59.1
H8 0.5 10.3 0.9
H9 0.7 -4.4 -26.4
H10 -25.8 65.2 20.7
H11 9.6 -3.7 -10.4
H12 10.0 5.6 -9.6
H13 -15.8 -0.4 11.4
H14 -5.5 -1.6 0.4
H15 100.2 -4.6 1.9
H16 38.8 32.2 -38.8

Bond to hydrogen, length, relaxed length, force on H away from its neighbour:
O1–H8 0.970 0.962 -10.0
C2–H9 1.074 1.095 21.6
C2–H10 1.015 1.089 68.9
C3–H11 1.115 1.090 -13.9
C5–H12 1.070 1.081 13.8
C6–H13 1.057 1.080 18.5
C6–H14 1.085 1.079 -4.7
C7–H15 0.983 1.080 100.0
C7–H16 1.186 1.080 -63.1

CC(=O)CC(=O)CC(=O)F

Energy above the relaxed shape: 57.8 kcal/mol

Positions:
C1 1.294 -2.119 0.016
C2 0.612 -0.931 -0.596
O3 1.182 -0.160 -1.337
C4 -0.852 -0.749 -0.245
C5 -1.397 0.636 -0.510
O6 -2.808 0.837 -1.172
C7 -0.577 1.860 -0.142
C8 0.226 1.770 1.115
O9 0.480 0.825 1.783
F10 0.695 2.984 1.455
H11 2.267 -2.267 -0.440
H12 1.411 -1.934 1.084
H13 0.681 -3.013 -0.097
H14 -1.445 -1.454 -0.829
H15 -0.998 -0.990 0.808
H16 0.138 2.029 -0.952
H17 -1.236 2.724 -0.096

Forces:
C1 -1.5 -0.7 0.7
C2 3.5 4.5 -4.1
O3 -0.3 -1.0 1.4
C4 -20.9 10.0 -9.2
C5 -145.6 21.6 -67.4
O6 190.2 -26.5 89.4
C7 -23.3 -4.8 -12.3
C8 0.1 -1.9 5.3
O9 -0.1 -0.2 -0.9
F10 -1.3 -2.1 -2.9
H11 -0.5 0.5 -0.1
H12 0.0 0.0 0.0
H13 0.2 0.0 0.1
H14 -0.1 -1.6 0.5
H15 -0.8 0.8 0.8
H16 0.0 0.0 -1.1
H17 0.6 1.4 -0.3

Bond to hydrogen, length, relaxed length, force on H away from its neighbour:
C1–H11 1.085 1.085 -0.5
C1–H12 1.090 1.090 0.0
C1–H13 1.090 1.090 -0.1
C4–H14 1.091 1.091 0.8
C4–H15 1.090 1.090 0.7
C7–H16 1.094 1.094 0.8
C7–H17 1.088 1.088 0.7

NC(=O)C/N=C/c1ccc([N+](=O)[O-])cc1

Energy above the relaxed shape: 40.0 kcal/mol

Positions:
N1 -1.558 2.579 -2.696
C2 -1.370 3.560 -1.740
O3 -1.896 4.531 -1.820
C4 -0.339 3.208 -0.640
N5 -0.077 1.740 -0.625
C6 -0.145 1.138 0.460
C7 0.233 -0.321 0.689
C8 0.099 -0.786 1.917
C9 0.377 -2.090 2.143
C10 0.813 -2.831 1.098
N11 1.100 -4.428 1.283
O12 1.002 -4.842 2.442
O13 1.391 -4.989 0.318
C14 0.903 -2.370 -0.229
C15 0.701 -1.043 -0.405
H16 -2.239 2.780 -3.458
H17 -1.083 1.657 -2.658
H18 -0.734 3.553 0.284
H19 0.581 3.729 -0.913
H20 -0.301 1.737 1.419
H21 -0.190 -0.204 2.837
H22 0.290 -2.645 3.047
H23 1.220 -3.061 -1.042
H24 0.800 -0.599 -1.401

Forces:
N1 0.0 -32.3 -18.7
C2 118.0 -233.7 -5.1
O3 -120.7 241.5 -0.3
C4 -2.5 -37.4 -30.3
N5 0.7 31.0 -39.7
C6 20.2 -5.5 69.3
C7 -11.4 101.7 -76.3
C8 -19.0 9.7 95.2
C9 16.9 -56.2 8.3
C10 4.0 -64.2 -39.1
N11 -35.4 115.8 95.6
O12 2.2 -2.0 -21.3
O13 25.5 -63.2 -77.1
C14 27.5 -44.5 5.7
C15 -13.6 6.2 -19.7
H16 24.1 -6.1 27.0
H17 -15.6 32.2 1.6
H18 -4.4 10.0 21.7
H19 -0.8 -1.9 4.1
H20 -4.1 -19.0 -19.3
H21 1.8 -3.8 -35.1
H22 -3.0 4.3 20.8
H23 -7.0 15.6 18.7
H24 -3.1 1.8 14.0

Bond to hydrogen, length, relaxed length, force on H away from its neighbour:
N1–H16 1.042 1.003 -36.7
N1–H17 1.038 1.003 -35.7
C4–H18 1.062 1.093 23.8
C4–H19 1.092 1.092 -2.6
C6–H20 1.141 1.095 -25.6
C8–H21 1.126 1.082 -31.1
C9–H22 1.064 1.078 15.7
C14–H23 1.113 1.079 -25.3
C15–H24 1.095 1.079 -12.3

C=CCCC(=O)N(C)CO

Energy above the relaxed shape: 175.5 kcal/mol

Positions:
C1 0.309 -4.083 0.129
C2 -0.430 -3.128 0.022
C3 0.040 -1.859 -0.949
C4 -0.163 -0.660 0.221
C5 0.138 0.740 -0.462
O6 0.235 0.809 -1.767
N7 0.390 1.743 0.273
C8 -0.372 2.128 1.522
C9 0.287 2.936 -0.427
O10 -0.820 3.261 -1.314
H11 1.512 -4.042 -0.212
H12 0.151 -5.108 0.631
H13 -1.397 -3.217 0.269
H14 -0.638 -1.458 -1.523
H15 1.111 -1.899 -1.128
H16 0.765 -0.950 0.975
H17 -1.226 -0.599 0.541
H18 -1.212 2.385 1.571
H19 0.159 2.644 2.231
H20 -0.161 0.928 2.233
H21 1.172 2.969 -1.106
H22 0.582 3.858 0.135
H23 -0.896 2.699 -1.976

Forces:
C1 224.4 -209.0 30.4
C2 -37.7 186.7 -120.0
C3 28.1 -24.5 205.9
C4 77.4 -5.2 -27.7
C5 -8.0 -149.2 -138.4
O6 -10.8 -7.4 103.2
N7 -64.2 140.2 106.4
C8 309.8 -264.5 48.9
C9 83.6 98.3 -119.3
O10 9.1 90.2 156.5
H11 -76.9 0.4 14.2
H12 -6.2 44.6 -14.3
H13 -79.9 6.7 22.9
H14 -71.3 18.8 -101.1
H15 -9.9 -2.5 -16.4
H16 -69.5 27.0 -24.8
H17 22.4 -12.8 11.3
H18 -294.4 75.9 -18.9
H19 47.1 42.7 15.9
H20 -34.5 75.5 -40.8
H21 -10.0 -9.0 1.5
H22 -31.3 -22.4 6.7
H23 2.8 -100.4 -102.3

Bond to hydrogen, length, relaxed length, force on H away from its neighbour:
C1–H11 1.251 1.082 -77.8
C1–H12 1.152 1.080 -45.1
C2–H13 1.002 1.085 82.2
C3–H14 0.975 1.091 116.9
C3–H15 1.087 1.090 -7.0
C4–H16 1.230 1.092 -74.0
C4–H17 1.112 1.093 -18.9
C8–H18 0.880 1.092 302.2
C8–H19 1.025 1.088 56.9
C8–H20 1.411 1.085 -89.9
C9–H21 1.116 1.089 -9.1
C9–H22 1.119 1.087 -23.3
O10–H23 0.872 0.963 142.2

C1=C(c2ccccc2)[C@@H](C2CC2)CC1

Energy above the relaxed shape: 256.0 kcal/mol

Positions:
C1 -0.752 1.263 1.716
C2 -0.519 0.674 0.348
C3 -0.345 1.024 -0.947
C4 -0.749 0.408 -1.893
C5 -0.497 0.861 -3.402
C6 -0.095 2.149 -3.429
C7 0.303 2.878 -2.340
C8 -0.130 2.520 -1.030
C9 -0.457 -1.041 1.049
C10 1.059 -1.304 0.872
C11 1.565 -2.664 0.836
C12 1.572 -1.717 -0.326
C13 -1.071 -1.124 2.297
C14 -0.997 0.296 2.838
H15 -1.057 2.222 1.679
H16 -1.349 -0.743 -1.957
H17 -0.715 0.212 -4.009
H18 0.177 2.597 -4.205
H19 0.502 3.948 -2.371
H20 0.476 2.940 -0.231
H21 -0.966 -1.742 0.412
H22 1.491 -0.737 1.610
H23 2.475 -3.119 1.168
H24 0.832 -3.481 0.572
H25 0.955 -1.957 -1.377
H26 2.764 -1.414 -0.435
H27 -2.229 -1.554 2.141
H28 -0.708 -1.803 2.787
H29 -1.928 0.523 3.692
H30 -0.058 0.497 3.536

Forces:
C1 2.0 -91.3 -136.1
C2 -42.9 -105.5 276.2
C3 49.8 228.4 190.2
C4 -107.8 -226.8 -344.8
C5 18.1 131.3 272.3
C6 -11.8 -81.6 68.0
C7 -65.5 46.2 109.7
C8 93.1 -58.5 -67.8
C9 60.2 23.5 -170.5
C10 -108.5 18.6 100.6
C11 -45.6 -93.0 -39.6
C12 117.7 -11.5 -145.3
C13 -178.5 151.3 -62.1
C14 -3.7 35.1 102.5
H15 -13.9 77.7 17.2
H16 49.4 77.2 21.5
H17 -49.8 -139.5 -160.1
H18 40.0 74.0 -166.9
H19 15.0 -5.9 -19.4
H20 -20.8 8.5 7.8
H21 -1.0 -2.8 -24.1
H22 43.8 43.9 18.5
H23 10.3 14.2 11.2
H24 11.5 20.5 21.4
H25 39.5 20.8 74.6
H26 -76.8 -8.8 -14.5
H27 59.8 38.9 10.3
H28 98.3 -159.2 137.7
H29 54.8 -4.7 -64.9
H30 -36.8 -20.9 -23.3

Bond to hydrogen, length, relaxed length, force on H away from its neighbour:
C1–H15 1.007 1.082 77.6
C4–H16 1.300 1.081 -92.2
C5–H17 0.915 1.082 217.0
C6–H18 0.936 1.080 185.3
C7–H19 1.089 1.081 -2.5
C8–H20 1.087 1.081 -2.6
C9–H21 1.075 1.094 16.6
C10–H22 1.026 1.084 56.0
C11–H23 1.070 1.079 6.2
C11–H24 1.129 1.081 -27.3
C12–H25 1.242 1.080 -86.8
C12–H26 1.235 1.080 -75.0
C13–H27 1.245 1.091 -70.3
C13–H28 0.913 1.089 231.5
C14–H29 1.284 1.090 -83.8
C14–H30 1.187 1.094 -46.3

C[Si](C)(C)/C=C/C=C\C=C/c1ccco1

Energy above the relaxed shape: 8.0 kcal/mol

Positions:
C1 -4.663 -0.480 1.665
Si2 -3.054 0.435 1.921
C3 -1.954 -0.522 3.087
C4 -3.412 2.127 2.630
C5 -2.190 0.625 0.283
C6 -0.960 0.143 0.017
C7 -0.234 0.246 -1.184
C8 0.939 -0.176 -1.574
C9 1.759 -1.007 -0.720
C10 3.059 -1.304 -0.923
C11 3.926 -0.767 -1.946
C12 3.942 0.356 -2.725
C13 5.137 0.298 -3.503
C14 5.765 -0.846 -3.140
O15 5.053 -1.504 -2.193
H16 -4.487 -1.475 1.258
H17 -5.313 0.054 0.969
H18 -5.205 -0.591 2.606
H19 -1.003 -0.013 3.246
H20 -1.744 -1.524 2.709
H21 -2.437 -0.630 4.060
H22 -2.492 2.693 2.777
H23 -4.058 2.705 1.967
H24 -3.915 2.044 3.595
H25 -2.688 1.159 -0.526
H26 -0.423 -0.387 0.796
H27 -0.824 0.870 -2.011
H28 1.328 0.044 -2.559
H29 1.283 -1.468 0.135
H30 3.538 -2.010 -0.257
H31 3.215 1.148 -2.711
H32 5.483 1.015 -4.225
H33 6.684 -1.311 -3.445

Forces:
C1 -0.4 0.8 -0.1
Si2 0.1 -0.5 0.8
C3 -0.2 0.0 0.2
C4 -0.1 0.0 -0.4
C5 1.0 1.6 -5.2
C6 2.4 -15.5 37.4
C7 -87.3 76.3 -83.0
C8 54.3 -29.4 5.0
C9 10.3 -3.8 -2.7
C10 -0.2 -1.0 1.7
C11 0.0 -0.1 0.2
C12 -0.3 0.5 0.1
C13 -0.1 0.2 -0.1
C14 0.4 -0.1 -0.2
O15 -0.4 -0.3 0.1
H16 0.0 -0.5 -0.1
H17 0.2 -0.2 0.2
H18 0.3 0.1 -0.3
H19 0.2 0.0 0.0
H20 0.1 0.0 -0.1
H21 -0.2 0.0 0.0
H22 0.2 0.1 0.1
H23 0.2 -0.1 0.0
H24 -0.1 -0.1 0.0
H25 0.2 0.1 -0.5
H26 -3.8 -1.0 7.3
H27 26.9 -29.1 39.3
H28 -4.2 1.9 0.6
H29 -0.1 0.1 0.1
H30 0.5 0.1 -0.1
H31 0.0 0.0 -0.1
H32 0.1 0.0 -0.1
H33 0.1 0.0 0.0

Bond to hydrogen, length, relaxed length, force on H away from its neighbour:
C1–H16 1.089 1.089 0.5
C1–H17 1.092 1.092 -0.3
C1–H18 1.092 1.092 -0.4
C3–H19 1.090 1.090 0.2
C3–H20 1.091 1.091 0.1
C3–H21 1.092 1.092 0.1
C4–H22 1.090 1.090 0.2
C4–H23 1.091 1.091 -0.2
C4–H24 1.091 1.091 0.1
C5–H25 1.090 1.090 0.3
C6–H26 1.084 1.084 3.9
C7–H27 1.192 1.084 -55.8
C8–H28 1.082 1.082 -1.7
C9–H29 1.082 1.082 0.1
C10–H30 1.082 1.082 0.1
C12–H31 1.075 1.075 0.0
C13–H32 1.075 1.075 0.1
C14–H33 1.074 1.074 0.1